Computed reaction thermochemistry (gas phase, 298.15 K, machine-learned potential, ±0.9 kcal/mol)

reaction	type	heat of reaction (kcal/mol)	Gibbs energy of reaction (kcal/mol)
COP(OC)OCc1ccc(Cl)cc1Cl + Cl → COP(OC)OCc1ccc(Cl)cc1 + ClCl	reverse of the chlorination of the aromatic ring	28.6	28.2
COCC(=O)OC(c1ncno1)C(C)(C)Cl + Cl → COCC(=O)OC(c1ncno1)C(C)C + ClCl	reverse of the chlorination of a saturated carbon	30.5	29.2